## Tautomers (calculated, isolated molecules, 298.15 K, machine-learned potential, ±0.7 kcal/mol)

tautomer A	tautomer B	ΔH (A to B) (kcal/mol)	ΔG (A to B) (kcal/mol)
CC(=O)Nc1cc(NC(C)=O)nc(S)n1	CC(=O)Nc1cc(N=C(C)O)nc(=S)[nH]1	11.6	12.9
CC(=O)Nc1cc(NC(C)=O)nc(S)n1	C=C(O)Nc1cc(NC(=C)O)nc(S)n1	41.1	43.1
CC(=O)Nc1cc(NC(C)=O)nc(S)n1	CC(=O)Nc1cc(NC(C)=O)[nH]c(=S)n1	6.4	6.8
CC(=O)Nc1cc(NC(C)=O)nc(S)n1	CC(=O)Nc1cc(N=C(C)O)[nH]c(=S)n1	16.3	17.1